Computed bonds broken and formed (isolated molecules, 298.15 K, bond dissociation enthalpies in kcal/mol, machine-learned potential, ±0.5 kcal/mol)

O=C1C=CCC(S)C1 + ClCl (chlorine) → O=C1C=CCC(S)C1Cl + Cl (hydrogen chloride): ΔH -28.1 kcal/mol
  broken: C-H in O=C1C=CCC(S)C1 92.1, Cl-Cl in ClCl (chlorine) 57.8
  formed: C-Cl in O=C1C=CCC(S)C1Cl 75.0, H-Cl in Cl (hydrogen chloride) 103.0